Enthalpies of isomers, computed (gas phase, 298.15 K, machine-learned potential, ±1.1 kJ/mol)

C12H13NO3S:

isomer	enthalpy above the lowest of these (kJ/mol)
C=C[C@@H](CO)S/C=C/c1ccc([N+](=O)[O-])cc1	0
C=C[C@@H](CO)S/C=C\c1ccc([N+](=O)[O-])cc1	4

C12H12S:

isomer	enthalpy above the lowest of these (kJ/mol)
C#C[C@@H]1CCC=C[C@H]1c1cccs1	0
C#C[C@@H]1CCC=C[C@@H]1c1cccs1	3

C10H15NO3:

isomer	enthalpy above the lowest of these (kJ/mol)
O=C[C@@H]1COC[C@@H]2CCC[C@@]21/C=N/O	0
O=C[C@@H]1COC[C@@H]2CCC[C@@]21/C=N\O	12
O=C[C@@H]1COC[C@@H]2CCC[C@]21/C=N/O	15
O=C[C@@H]1COC[C@@H]2CCC[C@]21/C=N\O	24

C16H25NO4:

isomer	enthalpy above the lowest of these (kJ/mol)
Cc1cc(CC(C)(C)CO[C@@H]2CC[C@H]3OCN[C@H]3O2)co1	0
Cc1cc(CC(C)(C)CO[C@@H]2CC[C@@H]3OCN[C@@H]3O2)co1	2
Cc1cc(CC(C)(C)CO[C@@H]2CC[C@@H]3OCN[C@H]3O2)co1	21
Cc1cc(CC(C)(C)CO[C@@H]2CC[C@H]3OCN[C@@H]3O2)co1	24

C8H10F4O:

isomer	enthalpy above the lowest of these (kJ/mol)
C=C[C@@H](OC/C=C/CF)C(F)(F)F	0
C=C[C@@H](OC/C=C\CF)C(F)(F)F	10

C7H4ClN5O4S2:

isomer	enthalpy above the lowest of these (kJ/mol)
O=C(Oc1scnc1Cl)c1nc(N(O)/C=N/O)ns1	0
O=C(Oc1scnc1Cl)c1nc(N(O)/C=N\O)ns1	1

C8H16Si:

isomer	enthalpy above the lowest of these (kJ/mol)
CC(C)C1=CCC[C@@H]1[SiH3]	0
C[C@@H]1[C@@H]2[C@H]1[C@@H]2[Si](C)(C)C	58
C=CCC[SiH2]C1CCC1	89
C#CCC[SiH2]C(C)(C)C	104

C6H12N6O2Si:

isomer	enthalpy above the lowest of these (kJ/mol)
C[Si](C)(C/C=N\O)c1nnn(C(N)=O)n1	0
C[Si](C)(C/C=N/O)c1nnn(C(N)=O)n1	7